Bonds broken and formed, calculated (isolated molecules, 298.15 K, bond dissociation enthalpies in kJ/mol, ±2 kJ/mol)

C#Cc1nc2ccc(CC)cc2[nH]1 + Cl → C#CCl + CCc1ccc2nc[nH]c2c1: ΔH 82.2 kJ/mol
  broken: C-C in C#Cc1nc2ccc(CC)cc2[nH]1 593.5, Cl-H in Cl 431.1
  formed: C-Cl in C#CCl 458.6, C-H in CCc1ccc2nc[nH]c2c1 483.8

C#Cc1nc2ccc(CN)cc2[nH]1 + N → C#CN + NCc1ccc2nc[nH]c2c1: ΔH 52.7 kJ/mol
  broken: C-C in C#Cc1nc2ccc(CN)cc2[nH]1 593.1, N-H in N 448.6
  formed: C-N in C#CN 505.5, C-H in NCc1ccc2nc[nH]c2c1 483.5